## Calculated reaction energies (gas phase, 298.15 K, ±2 kJ/mol)

reaction                                                                                 type                                                 reaction enthalpy (kJ/mol)
CSC=CCC(F)F + hydrogen bromide, Br → CSC(Br)CCC(F)F                                      addition of hydrogen bromide to the C=C bond         -64
CSC=CCC(F)F + methane, C → CCC=CSC + FCF                                                 exchange of groups with methane                      40
CSC=CCC(F)F + 1,3-butadiene, C=CC=C → CSC1CC=CCC1CC(F)F                                  Diels-Alder reaction with 1,3-butadiene              -155
CSC=CCC(F)F + hydrogen peroxide, OO → CS(=O)C=CCC(F)F + water, O                         oxidation of the sulfur atom with hydrogen peroxide  -209
[C-]#[N+]CC(C)(C)C + chlorine, ClCl → [C-]#[N+]C(Cl)C(C)(C)C + hydrogen chloride, Cl     chlorination of a saturated carbon                   -107
[C-]#[N+]CC(C)(C)C + methane, C → ethane, CC + [C-]#[N+]CC(C)C                           exchange of groups with methane                      24
[C-]#[N+]CC(C)(C)C → CC(C)(C)CC#N                                                        rearrangement of the isocyanide to the nitrile       -95
[C-]#[N+]CC(C)(C)C + methane, C → neopentane, CC(C)(C)C + methyl isocyanide, [C-]#[N+]C  exchange of groups with methane                      21
CC(C#N)CCN + methane, C → ethane, CC + N#CCCCN                                           exchange of groups with methane                      16
CC(C#N)CCN + methane, C → hydrogen cyanide, C#N + CC(C)CCN                               exchange of groups with methane                      47
CC(C#N)CCN + water, O → CC(CCN)C(N)=O                                                    addition of water to the C≡N bond                    -76
CC(C#N)CCN + chlorine, ClCl → CC(C#N)CC(N)Cl + hydrogen chloride, Cl                     chlorination of a saturated carbon                   -148
C=CCOC=CC(C)=O + methane, C → C=CCOC=CC=O + ethane, CC                                   exchange of groups with methane                      33
C=CCOC=CC(C)=O + water, O → C=CCOC(O)CC(C)=O                                             addition of water to the C=C bond                    -58
C=CCOC=CC(C)=O + bromine, BrBr → CC(=O)C=COCC(Br)CBr                                     addition of bromine to the C=C bond                  -119
C=CCOC=CC(C)=O + hydrogen, [H][H] → CCCOC=CC(C)=O                                        hydrogenation of the C=C bond                        -134
NCNC(=O)CCl + chlorine, ClCl → NCNC(=O)C(Cl)Cl + hydrogen chloride, Cl                   chlorination of a saturated carbon                   -98
NCNC(=O)CCl + water, O → NCNC(=O)CO + hydrogen chloride, Cl                              exchange of chlorine for hydroxyl                    17
NCNC(=O)CCl + methane, C → chloroethane, CCCl + NCNC=O                                   exchange of groups with methane                      30
Fc1ccc(F)nn1 + nitric acid, O[N+](=O)[O-] → O=[N+]([O-])c1cc(F)nnc1F + water, O          nitration of the aromatic ring with nitric acid      -74
Fc1ccc(F)nn1 + chlorine, ClCl → Fc1cc(Cl)c(F)nn1 + hydrogen chloride, Cl                 chlorination of the aromatic ring                    -106